# Geometry (computed, gas phase, Å, at the energy minimum)

48
C16H24FN3O4
C -0.9909 0.3971 -1.9544
H -2.2333 -0.4088 -4.1562
H -2.6484 -1.5947 -2.9116
H -0.2375 1.8213 2.5318
C 0.2910 -2.2808 1.1388
C 1.9240 -0.0659 -1.4864
H 2.0763 -0.8127 4.3840
H -3.8830 -0.5017 -3.5345
H 4.1192 1.3466 3.1852
H -1.1087 -1.5597 -0.9488
O 3.8372 -0.7101 1.7725
C 1.2366 -1.2665 0.6899
O 0.7144 -0.2489 2.9190
C 1.4761 -0.0971 1.7478
C -2.5035 0.4519 -2.1750
H 1.4831 -2.1404 3.3539
C -3.3273 0.1586 -0.9257
O -0.5499 1.3846 -0.9466
C -0.3903 -0.9651 -1.5071
H 3.9044 0.1553 -1.6347
H -4.3867 0.1719 -1.1866
H 0.4036 -1.3970 4.5436
C -0.4669 -3.1638 1.4512
N 3.1754 1.1280 2.9220
H 2.4216 1.7861 3.0749
H -2.5899 2.6067 -1.9511
N 0.5508 2.2030 2.0245
H 1.8419 1.6579 0.4995
C -2.8308 -0.5771 -3.2586
C 1.0005 1.2357 1.0500
C 2.9589 0.0606 2.1365
H -2.3194 2.0702 -3.6123
C 1.2128 -1.2073 3.8455
H 2.1806 -1.7791 0.5161
F -1.0103 0.1369 0.8413
H -3.0987 -0.8185 -0.5015
O 1.7232 0.3171 -2.6252
H -1.1427 -3.9303 1.7399
C 0.7500 -0.5200 -0.5834
C -2.8541 1.8488 -2.6873
C 0.0250 0.6690 0.0464
N 3.1826 -0.1044 -0.9859
H -0.5047 0.7091 -2.8742
H -0.0386 -1.5224 -2.3702
H 0.2465 3.0446 1.5530
H 3.4575 -0.5154 -0.1071
H -3.9241 1.9197 -2.8868
H -3.1536 0.9072 -0.1562

Structure: C#C[C@@H]1[C@@](OC)(C(N)=O)[C@H](N)[C@@]2(F)O[C@H](C(C)(C)C)C[C@]12C(N)=O

27
C10H10BrClF4O
C 0.2425 -0.8963 -0.0048
C 0.0253 -3.1992 -0.4483
H -0.7904 2.0347 1.2228
F -3.0384 1.9954 0.1375
H 4.3975 -1.6085 1.4950
C 1.0347 -0.0790 1.0202
C 3.4389 -1.1712 1.3633
F -3.1452 0.8249 -1.6688
C -1.0032 1.1737 -0.7486
H 0.9511 -3.2372 -1.0272
H -0.8172 -3.0505 -1.1286
H -0.1088 -4.1392 0.0776
C 2.3553 -0.6648 1.2300
F -2.4030 2.8296 -1.7463
C 1.1350 1.3805 0.5626
F 1.8735 1.4297 -0.5846
C -0.2365 2.0058 0.2863
H -1.6579 -0.8643 -0.9899
O 0.0923 -2.1868 0.5357
H -1.6868 -0.3027 0.6749
H 0.4776 -0.0949 1.9604
Cl -0.0324 3.6871 -0.2459
Br 2.0617 2.4051 1.9273
C -2.4003 1.7237 -1.0093
C -1.1172 -0.2701 -0.2570
H 0.8222 -0.9391 -0.9340
H -0.4703 1.2136 -1.7002

Structure: C#C[C@@H]1[C@@H](OC)C[C@@H](C(F)(F)F)[C@H](Cl)[C@@]1(F)Br

40
C15H16BrF2NO5
H -2.8167 -0.6187 -0.3336
H 1.4470 1.3243 -1.0168
C -2.2194 -2.3854 0.7639
H 4.1013 4.3584 -3.3262
C -0.0623 -0.5394 0.2137
H -1.4037 0.9686 0.9246
O -3.5512 -0.6389 1.5870
C 3.0442 1.7238 0.3319
O 2.8360 1.5146 2.6208
H -4.6762 0.5332 0.3032
O 4.7865 1.1448 1.7419
C -4.3032 -3.7806 -0.1373
H 4.5283 4.9296 -1.6928
F 0.1119 -3.1233 -2.0601
F -1.6090 -1.7937 -2.0010
C -2.4987 -0.8780 0.6805
H 1.5575 -0.2145 1.6512
H -0.2335 -0.3053 -0.8385
H -5.0654 0.6130 2.0353
C -4.2574 0.5535 1.3129
H -1.7487 -3.7646 -1.7313
O 0.1525 -1.9560 0.3685
N 3.6021 1.4294 1.6730
Br -0.3910 -4.5557 0.6636
H 4.6804 2.9742 0.0535
H 5.4010 3.5753 -2.3898
O 2.4106 2.7808 -2.3373
H -2.0574 -2.6047 1.8219
C -1.0854 -2.9426 -1.4781
H -5.1365 -4.3340 -0.4936
C 1.2015 0.1001 0.6786
C -3.3627 -3.1597 0.2878
C -1.2475 -0.1019 1.0590
C -0.9158 -2.7813 0.0411
C 3.4196 3.1042 -1.7431
C 4.4234 4.0551 -2.3359
C 1.8229 1.0405 -0.0443
C 3.7645 2.6029 -0.3856
H -1.0262 -0.2850 2.1130
H -3.6233 1.4370 1.4183

Structure: C#C[C@@H]1[C@@H](OC)C[C@@H](/C=C/C(=C\C(C)=O)[N+](=O)[O-])O[C@]1(Br)C(F)F

40
C15H16BrF2NO5
C -4.6252 -0.2605 0.9839
H 5.9734 3.1635 0.5253
H -1.4959 1.3715 -3.5498
C -1.4946 -2.3772 -1.0799
H -3.4516 -1.5305 -1.1411
H -2.4268 0.6001 0.2381
O 2.9585 3.8512 0.4891
H -5.3392 -0.6144 1.7207
F -2.7325 -3.2736 -2.8849
C -2.3572 -0.4780 0.4169
C 1.3837 -1.2450 0.7121
F -0.7363 -4.0878 -2.5367
C 5.2433 3.6709 1.1567
C -1.4757 -2.9656 -2.4926
O -0.1815 -2.0807 -0.7906
C -1.7761 0.6360 -2.8363
O 1.4965 1.8198 -1.0966
H 5.2705 4.7392 0.9706
C 2.4077 -0.4271 1.0011
O -3.3899 -0.8794 1.2788
C -2.4371 -1.1676 -0.9825
H -1.0562 -2.2398 -3.1872
C -2.0981 -0.1972 -2.0270
H -0.7750 0.0149 1.7877
O 0.5232 2.0201 0.8384
C -1.0361 -0.7899 1.1040
N 1.4490 1.6946 0.1136
C 0.0676 -0.9480 0.0695
C 2.5723 0.9952 0.7585
H 0.1046 -0.0706 -0.5738
C 3.6749 1.6840 1.0870
H -4.5401 0.8274 1.0493
H 5.5123 3.4663 2.1936
H 3.2641 -0.8646 1.4983
H -4.9882 -0.5249 -0.0132
C 3.8653 3.1421 0.8697
H 1.4905 -2.2852 0.9970
Br -2.1863 -3.8052 0.1129
H -1.1399 -1.7123 1.6742
H 4.4823 1.1280 1.5450

Structure: C#C[C@@H]1[C@@H](OC)C[C@@H](/C=C\C(=C\C(C)=O)[N+](=O)[O-])O[C@]1(Br)C(F)F

40
C15H16BrF2NO5
C 2.0780 1.2744 -3.6789
C 0.1916 -1.0189 0.3498
O 1.3890 2.9890 -2.1730
C 0.1285 1.7730 3.5527
H -1.8115 0.8355 2.3328
H -0.5624 -1.8578 2.7740
O 1.8515 -1.2678 -4.7485
O 2.8463 -1.8829 -2.9190
H -3.9950 -1.4717 5.1613
H -1.0438 0.7117 0.1341
C -1.8868 -1.9256 1.1449
H 1.0236 -1.9856 -1.4198
C -2.4099 -3.3477 1.3505
H 3.2487 3.6239 -4.5578
C 1.8369 2.6811 -3.2603
H 0.5036 1.0161 0.9262
C -1.4402 -1.2845 2.4582
H 0.8443 1.8480 4.3653
H 1.0197 1.0874 -1.2015
O -0.0313 0.3975 3.2714
F -1.4345 -4.0695 1.9608
H 1.9911 4.7065 -3.9067
C 2.1944 3.7139 -4.2939
H 2.4933 1.1243 -4.6662
C 1.2108 0.1149 -1.6279
F -2.6638 -3.9328 0.1683
H 0.9058 -1.4255 1.0759
H -3.3024 -3.3666 1.9708
N 2.1944 -1.0976 -3.5897
H 0.5116 2.3251 2.6901
C 1.8156 0.1807 -2.9430
O -0.8816 -1.9782 0.2189
C 0.8468 -1.0069 -0.9942
H 1.6185 3.5415 -5.2038
C -3.2680 -1.4238 4.3888
C -0.9604 0.1566 2.2350
C -0.3249 0.3128 0.8489
Br -3.4633 -0.9187 0.4301
C -2.4431 -1.3680 3.5130
H -0.8212 2.2163 3.8623

Structure: C#C[C@@H]1[C@@H](OC)C[C@H](/C=C/C(=C\C(C)=O)[N+](=O)[O-])O[C@@]1(Br)C(F)F

40
C13H20BClFNO3
H 2.2547 -1.2847 2.8015
H 0.8506 -2.3438 2.6120
H 2.2026 2.2559 1.1749
O 3.1694 1.7620 -0.9984
H 0.6205 -0.6301 2.9246
H -0.0793 -2.4028 -1.4638
C -1.8969 0.6224 2.9945
H -4.1956 2.9701 -1.5047
H -3.9949 1.9554 -2.9362
C 2.0652 -2.3016 0.2921
C 1.7245 1.3074 1.3767
O 3.9695 -0.4964 -0.8454
H 1.5239 -3.2196 0.5205
N -1.6852 -1.0554 -1.4456
H -2.9786 -0.9575 0.2205
C 1.3067 -1.1068 0.8857
H -2.2412 0.8572 3.9711
O -3.0888 0.7431 -0.7680
C -2.4173 1.7700 -1.4914
Cl 0.7794 -0.3519 -2.2255
H -2.2468 -1.7639 -1.8828
H -3.0078 3.4109 -2.7386
H 3.0534 -2.3672 0.7421
C -3.4696 2.5759 -2.2132
C 1.2429 -1.3512 2.4043
H 3.8980 1.9068 -1.6024
H -0.5909 0.9228 0.0980
H 4.6053 -0.2387 -1.5137
H 2.2031 -2.2227 -0.7825
C -1.4911 0.3475 1.8938
H 1.0308 1.2809 2.2072
F -0.7713 -2.2567 0.8736
C -2.2961 -0.3281 -0.3493
C -1.0822 0.0502 0.5306
B 3.0846 0.4886 -0.4973
H -1.8626 2.4079 -0.7971
H -1.7096 1.3255 -2.1940
C 1.9946 0.2387 0.6084
C -0.1346 -1.1346 0.3139
C -0.3391 -1.3856 -1.1957

Structure: C#C[C@@H]1[C@@H](OCC)N[C@@H](Cl)[C@@]1(F)C(C)(C)C(=C)B(O)O